Geometry (calculated, gas phase, Å, at the energy minimum):

29
C10H18Si
C -3.1722 -2.2563 -0.0119
H -0.3846 2.2517 0.8507
H -3.8547 -1.5174 2.5060
H -2.5177 -3.0806 -0.2974
H -0.7910 0.0185 1.1811
C 0.9961 -0.5173 -2.4414
H 1.8940 -0.0865 -2.8619
H 0.1261 2.9845 -0.6654
H 0.4537 -1.2174 -3.0688
C -0.6682 -0.8471 -0.7337
C 2.1489 0.1992 1.4040
C 0.4858 2.5080 0.2476
H -1.1384 -1.5313 -1.4349
Si 1.5396 1.0186 -0.1628
H 3.6788 0.7635 -1.4085
C -2.9496 -1.0505 2.1443
C -1.2456 -0.6596 0.4683
H -2.4396 -0.3647 2.8075
C 0.5604 -0.2075 -1.2034
H 1.3348 -0.1674 2.0284
H 2.7357 0.9035 1.9965
H -4.0602 -2.6695 0.4603
C 3.0214 1.5927 -1.1448
H 2.7891 -0.6509 1.1644
C -2.4710 -1.3097 0.9169
H 3.6026 2.2982 -0.5485
H -3.4737 -1.7489 -0.9290
H 2.7277 2.0998 -2.0643
H 1.0717 3.2442 0.8008

Structure: C=C(C)/C=C/C(=C)[Si](C)(C)C